Vibrations (computed, gas phase, harmonic):

COc1ccc(/C=C/[C@@H]2C[C@H]2C(F)(F)F)cc1, C13H13F3O

Harmonic vibrations (cm^-1): 17, 33, 44, 64, 83, 102, 131, 162, 187, 236, 250, 269, 297, 364, 393, 416, 428, 436, 446, 513, 532, 551, 576, 615, 648, 654, 728, 774, 801, 814, 828, 850, 864, 884, 929, 948, 957, 976, 991, 1020, 1029, 1082, 1082, 1092, 1109, 1130, 1149, 1183, 1183, 1194, 1197, 1214, 1232, 1242, 1282, 1298, 1312, 1330, 1344, 1359, 1374, 1454, 1461, 1480, 1507, 1517, 1518, 1555, 1624, 1661, 1706, 3023, 3092, 3144, 3153, 3160, 3160, 3161, 3174, 3188, 3196, 3208, 3221, 3254
Zero-point energy: 6.376 eV
Entropy at 298.15 K (vibrations below 60 cm^-1 counted as 60): 533.1 J/(mol K)
Rotational constants (GHz): 1.854, 0.127, 0.123

COc1ccc(/C=C\[C@@H]2C[C@@H]2C(F)(F)F)cc1, C13H13F3O

Harmonic vibrations (cm^-1): 19, 35, 42, 63, 95, 105, 160, 176, 234, 253, 262, 300, 318, 318, 391, 414, 425, 451, 507, 522, 533, 561, 605, 635, 661, 675, 733, 746, 787, 791, 826, 828, 846, 863, 885, 958, 962, 979, 989, 1025, 1031, 1066, 1081, 1082, 1128, 1136, 1161, 1178, 1183, 1189, 1197, 1213, 1216, 1225, 1269, 1291, 1307, 1337, 1347, 1362, 1439, 1454, 1467, 1480, 1506, 1508, 1517, 1554, 1620, 1661, 1690, 3022, 3090, 3152, 3154, 3159, 3169, 3177, 3183, 3189, 3192, 3207, 3219, 3249
Zero-point energy: 6.387 eV
Entropy at 298.15 K (vibrations below 60 cm^-1 counted as 60): 524.8 J/(mol K)
Rotational constants (GHz): 0.987, 0.202, 0.185

COc1ccc(/C=C/[C@@H]2C[C@@H]2C(N)=O)cc1, C13H15NO2

Harmonic vibrations (cm^-1): 19, 34, 54, 60, 96, 105, 160, 186, 231, 246, 267, 269, 281, 333, 346, 406, 424, 456, 460, 489, 535, 571, 574, 628, 649, 727, 745, 766, 799, 820, 830, 840, 862, 871, 894, 934, 947, 979, 997, 1015, 1029, 1077, 1080, 1084, 1124, 1126, 1132, 1180, 1183, 1197, 1214, 1222, 1248, 1276, 1290, 1303, 1328, 1340, 1346, 1418, 1452, 1456, 1479, 1491, 1506, 1518, 1555, 1624, 1629, 1661, 1703, 1757, 3020, 3088, 3130, 3148, 3158, 3160, 3172, 3174, 3184, 3192, 3207, 3220, 3248, 3604, 3742
Zero-point energy: 6.967 eV
Entropy at 298.15 K (vibrations below 60 cm^-1 counted as 60): 525.1 J/(mol K)
Rotational constants (GHz): 1.460, 0.184, 0.173